## Conformers, computed (isolated molecules, atoms numbered as in the SMILES, hydrogens last, ±0.4 kJ/mol)

### CN(C)[C@H]1C[C@H](CCO)SCN1

| conformer | shape | energy above the lowest (kJ/mol) |
| --- | --- | --- |
| 1 | C1-N2-C4-C5 170°; C5-C6-C7-C8 -177°; C6-C7-C8-O9 -51°; C7-C8-O9-H27 84°; N2 on C4 equatorial; C7 on C6 axial | 0.0 |
| 2 | C1-N2-C4-C5 -67°; C5-C6-C7-C8 163°; C6-C7-C8-O9 -61°; C7-C8-O9-H27 -70°; N2 on C4 equatorial; C7 on C6 axial | 1.1 |
| 3 | C1-N2-C4-C5 -66°; C5-C6-C7-C8 57°; C6-C7-C8-O9 55°; C7-C8-O9-H27 65°; N2 on C4 equatorial; C7 on C6 axial | 3.4 |
| 4 | C1-N2-C4-C5 -68°; C5-C6-C7-C8 166°; C6-C7-C8-O9 179°; C7-C8-O9-H27 63°; N2 on C4 equatorial; C7 on C6 axial | 4.1 |
| 5 | C1-N2-C4-C5 171°; C5-C6-C7-C8 166°; C6-C7-C8-O9 179°; C7-C8-O9-H27 63°; N2 on C4 equatorial; C7 on C6 axial | 4.3 |

### CN(C)[C@H]1C[C@@H](CCO)SCN1

| conformer | shape | energy above the lowest (kJ/mol) |
| --- | --- | --- |
| 1 | C1-N2-C4-C5 75°; C5-C6-C7-C8 -168°; C6-C7-C8-O9 62°; C7-C8-O9-H27 68°; N2 on C4 equatorial; C7 on C6 equatorial | 0.0 |
| 2 | C1-N2-C4-C5 -52°; C5-C6-C7-C8 -174°; C6-C7-C8-O9 175°; C7-C8-O9-H27 68°; N2 on C4 equatorial; C7 on C6 equatorial | 1.0 |
| 3 | C1-N2-C4-C5 74°; C5-C6-C7-C8 86°; C6-C7-C8-O9 -54°; C7-C8-O9-H27 77°; N2 on C4 equatorial; C7 on C6 equatorial | 1.1 |
| 4 | C1-N2-C4-C5 -67°; C5-C6-C7-C8 -62°; C6-C7-C8-O9 -57°; C7-C8-O9-H27 -178°; N2 on C4 equatorial; C7 on C6 equatorial | 3.7 |
| 5 | C1-N2-C4-C5 165°; C5-C6-C7-C8 -175°; C6-C7-C8-O9 177°; C7-C8-O9-H27 -61°; N2 on C4 equatorial; C7 on C6 equatorial | 6.0 |

### CN(C)[C@H]1C[C@H](CCc2cccc3c2CCCC3)O1

| conformer | shape | energy above the lowest (kJ/mol) |
| --- | --- | --- |
| 1 | C1-N2-C4-C5 -52°; C5-C6-C7-C8 -169°; C6-C7-C8-C9 -66°; C7-C8-C9-C10 -76° | 0.0 |
| 2 | C1-N2-C4-C5 -179°; C5-C6-C7-C8 -164°; C6-C7-C8-C9 -64°; C7-C8-C9-C10 91° | 0.6 |
| 3 | C1-N2-C4-C5 -53°; C5-C6-C7-C8 -167°; C6-C7-C8-C9 -178°; C7-C8-C9-C10 -90° | 3.8 |
| 4 | C1-N2-C4-C5 -179°; C5-C6-C7-C8 -167°; C6-C7-C8-C9 176°; C7-C8-C9-C10 7° | 6.5 |
| 5 | C1-N2-C4-C5 76°; C5-C6-C7-C8 78°; C6-C7-C8-C9 -66°; C7-C8-C9-C10 -75° | 10.8 |

### CN(C)[C@H]1C[C@@H](CCc2cccc3c2CCCC3)O1

| conformer | shape | energy above the lowest (kJ/mol) |
| --- | --- | --- |
| 1 | C1-N2-C4-C5 178°; C5-C6-C7-C8 -74°; C6-C7-C8-C9 179°; C7-C8-C9-C10 -91° | 0.0 |
| 2 | C1-N2-C4-C5 75°; C5-C6-C7-C8 162°; C6-C7-C8-C9 -167°; C7-C8-C9-C10 -96° | 0.6 |
| 3 | C1-N2-C4-C5 -55°; C5-C6-C7-C8 54°; C6-C7-C8-C9 -177°; C7-C8-C9-C10 -91° | 2.2 |
| 4 | C1-N2-C4-C5 75°; C5-C6-C7-C8 -84°; C6-C7-C8-C9 58°; C7-C8-C9-C10 -96° | 5.0 |
| 5 | C1-N2-C4-C5 178°; C5-C6-C7-C8 45°; C6-C7-C8-C9 -82°; C7-C8-C9-C10 -10° | 5.6 |

### CN(C)[C@H]1C[C@](Cl)(C(N)=O)[C@H]1S(N)(=O)=O

| conformer | shape | energy above the lowest (kJ/mol) |
| --- | --- | --- |
| 1 | C1-N2-C4-C5 54°; C5-C6-C8-N9 166°; C6-C8-N9-H25 -10°; C6-C11-S12-N13 60°; C11-S12-N13-H28 -74°; hydrogen bond N13-H···N2 2.24 Å | 0.0 |
| 2 | C1-N2-C4-C5 172°; C5-C6-C8-N9 169°; C6-C8-N9-H25 -180°; C6-C11-S12-N13 57°; C11-S12-N13-H28 -150° | 5.2 |
| 3 | C1-N2-C4-C5 53°; C5-C6-C8-N9 93°; C6-C8-N9-H25 179°; C6-C11-S12-N13 -73°; C11-S12-N13-H28 107° | 12.1 |
| 4 | C1-N2-C4-C5 34°; C5-C6-C8-N9 171°; C6-C8-N9-H25 -18°; C6-C11-S12-N13 162°; C11-S12-N13-H28 72°; hydrogen bond N13-H···N2 2.14 Å | 12.2 |

### CN(C)[C@H]1C[C@](Cl)(C(N)=O)[C@@H]1S(N)(=O)=O

| conformer | shape | energy above the lowest (kJ/mol) |
| --- | --- | --- |
| 1 | C1-N2-C4-C5 169°; C5-C6-C8-N9 129°; C6-C8-N9-H25 174°; C6-C11-S12-N13 -85°; C11-S12-N13-H28 -76°; hydrogen bond N13-H···O10 2.02 Å | 0.0 |
| 2 | C1-N2-C4-C5 67°; C5-C6-C8-N9 126°; C6-C8-N9-H25 174°; C6-C11-S12-N13 -92°; C11-S12-N13-H28 -152°; hydrogen bond N13-H···O10 2.11 Å | 0.5 |
| 3 | C1-N2-C4-C5 -63°; C5-C6-C8-N9 126°; C6-C8-N9-H25 175°; C6-C11-S12-N13 -91°; C11-S12-N13-H28 80°; hydrogen bond N13-H···O10 2.13 Å | 3.9 |
| 4 | C1-N2-C4-C5 -177°; C5-C6-C8-N9 179°; C6-C8-N9-H25 -8°; C6-C11-S12-N13 -66°; C11-S12-N13-H28 -126° | 9.6 |